Conformers (computed, gas phase, atoms numbered as in the SMILES, hydrogens last, from a machine-learned potential, ±0.004 eV)

**COc1ccc([C@@H]2C=C2CF)cc1**

| conformer | shape | energy above the lowest (eV) |
| --- | --- | --- |
| 1 | C1-O2-C3-C4 -1°; C5-C6-C7-C8 -153°; C8-C9-C10-F11 2° | 0.000 |
| 2 | C1-O2-C3-C4 -179°; C5-C6-C7-C8 -155°; C8-C9-C10-F11 0° | 0.002 |
| 3 | C1-O2-C3-C4 0°; C5-C6-C7-C8 24°; C8-C9-C10-F11 142° | 0.036 |

**COc1ccc([C@@H]2C=C2CO)cc1**

| conformer | shape | energy above the lowest (eV) |
| --- | --- | --- |
| 1 | C1-O2-C3-C4 -179°; C5-C6-C7-C8 -155°; C8-C9-C10-O11 0°; C9-C10-O11-H23 54° | 0.000 |
| 2 | C1-O2-C3-C4 -179°; C5-C6-C7-C8 -156°; C8-C9-C10-O11 2°; C9-C10-O11-H23 -52° | 0.001 |
| 3 | C1-O2-C3-C4 -180°; C5-C6-C7-C8 37°; C8-C9-C10-O11 -121°; C9-C10-O11-H23 -47° | 0.017 |
| 4 | C1-O2-C3-C4 0°; C5-C6-C7-C8 -154°; C8-C9-C10-O11 -144°; C9-C10-O11-H23 41° | 0.028 |
| 5 | C1-O2-C3-C4 -1°; C5-C6-C7-C8 124°; C8-C9-C10-O11 -1°; C9-C10-O11-H23 52° | 0.118 |